**Reaction energies (calculated, isolated molecules, 298.15 K, ±0.7 kcal/mol)**

reaction,type,heat of reaction (kcal/mol),Gibbs energy of reaction (kcal/mol)
CC(=O)c1cnc(C2CC2)nc1 + CN ⇌ CN=C(C)c1cnc(C2CC2)nc1 + O,imine formation with methylamine,-0.5,0.6
OCCC1CCC=C1S + C ⇌ CC1CCC=C1S + CCO,exchange of groups with methane,2.6,-0.1
O=[N+]([O-])c1coc(C(F)(F)F)n1 + C ⇌ Cc1nc([N+](=O)[O-])co1 + FC(F)F,exchange of groups with methane,-7.8,-9.8
CC(C)c1nccc(C(C)(C)C)n1 + ClCl ⇌ CC(C)(C)c1ccnc(C(C)(C)Cl)n1 + Cl,chlorination of a saturated carbon,-30.4,-29.1